# Conformers (computed, gas phase, atoms numbered as in the SMILES, hydrogens last, ±0.4 kJ/mol)

## NC[C@H]1CCCCC[C@@H]1CN[C@@H]1CCc2cncnc21

{"conformer": "1", "shape": "H21-N1-C2-C3 170°; N1-C2-C3-C4 65°; C8-C9-C10-N11 70°; C9-C10-N11-C12 -175°; C10-N11-C12-C13 -174°", "delta_e_kj_per_mol": 0.00}
{"conformer": "2", "shape": "H21-N1-C2-C3 -173°; N1-C2-C3-C4 -60°; C8-C9-C10-N11 68°; C9-C10-N11-C12 -174°; C10-N11-C12-C13 -162°", "delta_e_kj_per_mol": 0.40}
{"conformer": "3", "shape": "H21-N1-C2-C3 72°; N1-C2-C3-C4 -61°; C8-C9-C10-N11 71°; C9-C10-N11-C12 64°; C10-N11-C12-C13 -168°", "delta_e_kj_per_mol": 1.88}
{"conformer": "4", "shape": "H21-N1-C2-C3 -171°; N1-C2-C3-C4 -68°; C8-C9-C10-N11 -64°; C9-C10-N11-C12 -177°; C10-N11-C12-C13 -160°", "delta_e_kj_per_mol": 3.26}
{"conformer": "5", "shape": "H21-N1-C2-C3 -74°; N1-C2-C3-C4 69°; C8-C9-C10-N11 70°; C9-C10-N11-C12 176°; C10-N11-C12-C13 -80°", "delta_e_kj_per_mol": 4.79}

## CC(C)/C=C/C=N/c1ccco1

{"conformer": "1", "shape": "C1-C2-C4-C5 -119°; C4-C5-C6-N7 -180°; C6-N7-C8-C9 -180°", "delta_e_kj_per_mol": 0.00}
{"conformer": "2", "shape": "C1-C2-C4-C5 -122°; C4-C5-C6-N7 180°; C6-N7-C8-C9 -180°", "delta_e_kj_per_mol": 0.83}
{"conformer": "3", "shape": "C1-C2-C4-C5 -119°; C4-C5-C6-N7 0°; C6-N7-C8-C9 -180°", "delta_e_kj_per_mol": 11.10}

## CC(C)/C=C/C=N\c1ccco1

{"conformer": "1", "shape": "C1-C2-C4-C5 -122°; C4-C5-C6-N7 179°; C6-N7-C8-C9 180°", "delta_e_kj_per_mol": 0.00}
{"conformer": "2", "shape": "C1-C2-C4-C5 -123°; C4-C5-C6-N7 180°; C6-N7-C8-C9 -179°", "delta_e_kj_per_mol": 0.31}
{"conformer": "3", "shape": "C1-C2-C4-C5 -120°; C4-C5-C6-N7 -179°; C6-N7-C8-C9 -179°", "delta_e_kj_per_mol": 0.38}

## CC(C)/C=C\C=N/c1ccco1

{"conformer": "1", "shape": "C1-C2-C4-C5 -114°; C4-C5-C6-N7 178°; C6-N7-C8-C9 180°", "delta_e_kj_per_mol": 0.00}
{"conformer": "2", "shape": "C1-C2-C4-C5 -66°; C4-C5-C6-N7 -177°; C6-N7-C8-C9 180°", "delta_e_kj_per_mol": 13.49}
{"conformer": "3", "shape": "C1-C2-C4-C5 -121°; C4-C5-C6-N7 60°; C6-N7-C8-C9 -155°", "delta_e_kj_per_mol": 15.05}

## CC(=O)NC[C@H](O)[C@@H](O)C(C)=O

{"conformer": "1", "shape": "C1-C2-N4-C5 -178°; C2-N4-C5-C6 -71°; N4-C5-C6-O7 81°; C5-C6-O7-H20 -31°; C5-C6-C8-O9 177°; hydrogen bond O7-H···O3 1.82 Å; hydrogen bond O9-H···O7 2.12 Å", "delta_e_kj_per_mol": 0.00}
{"conformer": "2", "shape": "C1-C2-N4-C5 -174°; C2-N4-C5-C6 -82°; N4-C5-C6-O7 58°; C5-C6-O7-H20 9°; C5-C6-C8-O9 -66°; hydrogen bond O7-H···O3 1.87 Å; hydrogen bond O9-H···O12 1.97 Å", "delta_e_kj_per_mol": 0.38}
{"conformer": "3", "shape": "C1-C2-N4-C5 -178°; C2-N4-C5-C6 -90°; N4-C5-C6-O7 178°; C5-C6-O7-H20 -76°; C5-C6-C8-O9 64°; hydrogen bond O7-H···O9 2.27 Å; hydrogen bond O9-H···O3 1.89 Å", "delta_e_kj_per_mol": 2.79}
{"conformer": "4", "shape": "C1-C2-N4-C5 -176°; C2-N4-C5-C6 -92°; N4-C5-C6-O7 -171°; C5-C6-O7-H20 172°; C5-C6-C8-O9 50°; hydrogen bond O7-H···O12 2.16 Å; hydrogen bond O9-H···O3 1.83 Å", "delta_e_kj_per_mol": 7.49}
{"conformer": "5", "shape": "C1-C2-N4-C5 174°; C2-N4-C5-C6 65°; N4-C5-C6-O7 -86°; C5-C6-O7-H20 44°; C5-C6-C8-O9 165°; hydrogen bond O7-H···O3 1.78 Å; hydrogen bond O9-H···O7 1.99 Å", "delta_e_kj_per_mol": 9.24}

## CS(=O)(=O)[C@H](CCl)c1cnc(Sc2ccccc2)c(C(F)(F)F)c1

{"conformer": "1", "shape": "C1-S2-C5-C6 179°; S2-C5-C6-Cl7 171°; S2-C5-C8-C9 -116°; N10-C11-S12-C13 6°; C11-S12-C13-C14 -88°", "delta_e_kj_per_mol": 0.00}
{"conformer": "2", "shape": "C1-S2-C5-C6 179°; S2-C5-C6-Cl7 172°; S2-C5-C8-C9 -116°; N10-C11-S12-C13 -6°; C11-S12-C13-C14 -88°", "delta_e_kj_per_mol": 0.00}
{"conformer": "3", "shape": "C1-S2-C5-C6 -180°; S2-C5-C6-Cl7 171°; S2-C5-C8-C9 -118°; N10-C11-S12-C13 -7°; C11-S12-C13-C14 104°", "delta_e_kj_per_mol": 0.13}
{"conformer": "4", "shape": "C1-S2-C5-C6 -70°; S2-C5-C6-Cl7 80°; S2-C5-C8-C9 -106°; N10-C11-S12-C13 -3°; C11-S12-C13-C14 -93°", "delta_e_kj_per_mol": 7.93}
{"conformer": "5", "shape": "C1-S2-C5-C6 -65°; S2-C5-C6-Cl7 176°; S2-C5-C8-C9 -106°; N10-C11-S12-C13 10°; C11-S12-C13-C14 -102°", "delta_e_kj_per_mol": 8.56}